## Acidities (computed, gas phase, 298.15 K, from a machine-learned potential, ±2 kJ/mol)

### CC(C)C=CN

ion formed	atom	deprotonation enthalpy (kJ/mol)
CC(C)C=C[NH-]	N	1560

### CC(=O)NC1CCN(C(N)=O)C1

ion formed	atom	deprotonation enthalpy (kJ/mol)
CC(=O)[N-]C1CCN(C(N)=O)C1	N	1460
CC(=O)NC1CCN(C([NH-])=O)C1	N	1467
[CH2-]C(=O)NC1CCN(C(N)=O)C1	C	1532

### CC(=O)NC[Si](C)(C)C

ion formed	atom	deprotonation enthalpy (kJ/mol)
CC(=O)[N-]C[Si](C)(C)C	N	1494
[CH2-]C(=O)NC[Si](C)(C)C	C	1572

### Cc1nc(CO)c(Cl)o1

ion formed	atom	deprotonation enthalpy (kJ/mol)
Cc1nc(C[O-])c(Cl)o1	O	1558